**Computed conformers of O=C(Oc1conn1)c1ncn[nH]1 (isolated molecules, atoms numbered as in the SMILES, hydrogens last, machine-learned potential, ±0.1 kcal/mol)**

| conformer | shape | energy above the lowest (kcal/mol) |
| --- | --- | --- |
| 1 | O1-C2-O3-C4 -1°; C2-O3-C4-C5 1°; O1-C2-C9-N10 -180° | 0.00 |
| 2 | O1-C2-O3-C4 0°; C2-O3-C4-C5 0°; O1-C2-C9-N10 0° | 0.61 |
| 3 | O1-C2-O3-C4 4°; C2-O3-C4-C5 -111°; O1-C2-C9-N10 178° | 1.64 |

16
O=C(Oc1conn1)c1ncn[nH]1 conformer 1, 0.00 kcal/mol
O 1.0970 -0.0735 1.1091
C 0.2251 0.1296 0.3047
O -0.2596 -0.7762 -0.5583
C 0.2788 -2.0253 -0.5387
C 1.2427 -2.6398 0.1889
O 1.3292 -3.8946 -0.2634
N 0.3772 -4.0257 -1.3005
N -0.2168 -2.9250 -1.4371
C -0.4383 1.4325 0.1552
N -1.4015 1.7947 -0.6703
C -1.5836 3.0976 -0.3449
N -0.7960 3.5523 0.6223
N -0.0711 2.4688 0.9284
H 1.8892 -2.3368 0.9862
H -2.3078 3.7304 -0.8252
H 0.6356 2.4909 1.6437

16
O=C(Oc1conn1)c1ncn[nH]1 conformer 2, 0.61 kcal/mol
O 1.0368 1.4641 -0.1107
C 0.5379 0.3969 0.0751
O -0.7243 0.0530 -0.3165
C -1.4704 0.9878 -0.9619
C -1.2662 2.2687 -1.3528
O -2.3911 2.6707 -1.9550
N -3.2921 1.5875 -1.9180
N -2.7304 0.6221 -1.3347
C 1.1560 -0.7563 0.7496
N 2.3726 -0.8002 1.2561
C 2.4375 -2.0614 1.7453
N 1.3419 -2.7902 1.5714
N 0.5331 -1.9361 0.9314
H -0.4499 2.9571 -1.2770
H 3.3049 -2.4591 2.2401
H -0.3964 -2.2046 0.6577

16
O=C(Oc1conn1)c1ncn[nH]1 conformer 3, 1.64 kcal/mol
O 1.1549 -0.2955 -1.1161
C 0.4432 -0.0634 -0.1811
O -0.9124 -0.1237 -0.2001
C -1.4550 -0.5705 -1.3664
C -2.1734 0.0977 -2.2927
O -2.5642 -0.7830 -3.2115
N -2.0415 -2.0478 -2.8049
N -1.4086 -1.8858 -1.7330
C 0.9482 0.3337 1.1413
N 0.2827 0.6506 2.2358
C 1.2821 0.9195 3.1113
N 2.5094 0.7872 2.6234
N 2.2715 0.4125 1.3600
H -2.4663 1.1235 -2.4081
H 1.1108 1.2175 4.1298
H 3.0187 0.2274 0.7125